Electron affinities of radicals, computed (isolated molecules, 298.15 K, ±0.5 kcal/mol)

radical,anion,electron affinity (kcal/mol)
O=C([CH]O)CCl,O=C([CH-]O)CCl,42.0
[O]CC(=O)CCl,O=C(C[O-])CCl,62.2
O=C([CH]Cl)CO,O=C([CH-]Cl)CO,55.6
O=C([CH]O)COc1ccccc1,O=C([CH-]O)COc1ccccc1,42.3
[O]CC(=O)COc1ccccc1,O=C(C[O-])COc1ccccc1,63.3
O=C([CH]Oc1ccccc1)CO,O=C([CH-]Oc1ccccc1)CO,49.7